# Geometry and vibrations (computed, isolated molecules, Å, at the energy minimum)

## CC(=O)[C@H](CS)CCC1CC1, C9H16OS

Harmonic vibrations (cm^-1): 43, 46, 60, 85, 97, 114, 170, 185, 211, 249, 261, 273, 362, 378, 416, 469, 594, 616, 704, 750, 771, 781, 820, 838, 852, 924, 960, 965, 998, 1017, 1043, 1061, 1063, 1074, 1081, 1115, 1139, 1146, 1191, 1203, 1226, 1229, 1251, 1264, 1300, 1331, 1349, 1381, 1386, 1411, 1431, 1461, 1472, 1474, 1481, 1487, 1500, 1520, 1769, 2704, 3009, 3029, 3036, 3044, 3051, 3070, 3082, 3107, 3132, 3139, 3146, 3155, 3162, 3226, 3240
Zero-point energy: 611 kJ/mol
Entropy at 298.15 K (vibrations below 60 cm^-1 counted as 60): 486.0 J/(mol K)
Rotational constants (GHz): 1.764, 0.408, 0.364

27
CC(=O)[C@H](CS)CCC1CC1
H -3.12 -1.38 3.09
C 0.98 0.25 -1.02
H 1.29 -1.09 -2.68
C 1.82 2.30 0.31
H 0.44 0.40 -3.10
H -2.75 -3.01 1.21
H 0.15 -0.65 1.47
C -0.67 -0.23 0.88
H -1.32 -1.28 3.35
C 1.24 -0.01 -2.50
C -1.92 -2.41 1.53
O 0.21 2.46 -1.44
H 1.64 1.76 1.25
H 2.86 2.11 0.03
C -2.14 -1.43 2.66
C -1.95 -0.93 1.26
H -0.74 0.83 1.14
H -0.33 -1.44 -0.86
H -0.95 -2.89 1.48
C -0.36 -0.38 -0.60
H -1.15 0.08 -1.20
H 2.43 1.93 -3.17
C 0.93 1.75 -0.77
H 1.65 3.36 0.45
H 1.79 -0.18 -0.43
S 2.82 0.65 -3.10
H -2.84 -0.56 0.76

## CC(=O)C[C@H](CCC#N)c1ccccc1, C13H15NO

Harmonic vibrations (cm^-1): 32, 40, 49, 56, 73, 117, 135, 152, 205, 219, 242, 295, 362, 376, 406, 411, 421, 525, 539, 565, 566, 612, 628, 714, 746, 775, 804, 826, 863, 872, 897, 934, 987, 992, 1009, 1013, 1017, 1026, 1048, 1062, 1086, 1106, 1114, 1174, 1182, 1202, 1205, 1228, 1249, 1266, 1312, 1322, 1352, 1360, 1370, 1388, 1396, 1405, 1472, 1475, 1478, 1486, 1491, 1492, 1534, 1632, 1653, 1771, 2294, 3030, 3038, 3041, 3045, 3067, 3091, 3104, 3112, 3116, 3163, 3167, 3178, 3189, 3198, 3209
Zero-point energy: 657 kJ/mol
Entropy at 298.15 K (vibrations below 60 cm^-1 counted as 60): 514.6 J/(mol K)
Rotational constants (GHz): 0.648, 0.528, 0.376

30
CC(=O)C[C@H](CCC#N)c1ccccc1
C 0.28 1.78 1.06
H 1.68 -2.11 -3.54
O 0.97 3.36 -0.58
C -1.31 2.71 -0.76
C -0.06 -1.67 -2.36
H -0.15 -2.45 2.97
H -1.38 3.54 -1.45
H -1.60 -1.07 -0.99
C -0.55 -1.02 -1.23
N -2.99 -1.97 1.71
C 1.30 -1.61 -2.66
H -1.47 1.78 -1.31
C -0.23 0.35 0.86
H -0.26 2.23 1.90
H 3.21 -0.84 -2.07
C 2.16 -0.89 -1.83
H -2.08 2.77 0.01
C -0.40 -1.92 2.05
C 1.67 -0.25 -0.70
H -0.73 -2.22 -3.00
H 1.34 1.80 1.29
C 0.07 2.68 -0.14
H 2.35 0.31 -0.08
H 1.19 -0.50 2.24
C 0.31 -0.31 -0.39
H -0.31 0.02 2.99
H -1.32 0.38 0.77
C 0.11 -0.47 2.11
H 0.07 -2.45 1.22
C -1.85 -1.97 1.87